Geometry and vibrations, calculated (isolated molecules, Å, at the energy minimum)

**CC(=O)N[C@@H]1CC[C@@H](C)C1, C8H15NO**

Frequencies (harmonic, cm-1): 18, 49, 54, 94, 164, 196, 236, 277, 314, 363, 397, 438, 470, 554, 597, 647, 664, 823, 848, 882, 911, 937, 947, 986, 1005, 1015, 1032, 1060, 1089, 1117, 1133, 1172, 1220, 1228, 1262, 1278, 1296, 1315, 1332, 1348, 1354, 1396, 1398, 1410, 1417, 1480, 1485, 1491, 1494, 1504, 1506, 1510, 1541, 1740, 3002, 3027, 3029, 3033, 3041, 3056, 3086, 3096, 3102, 3109, 3111, 3116, 3142, 3146, 3658
Zero-point energy: 140.4 kcal/mol
Entropy at 298.15 K (vibrations below 60 cm^-1 counted as 60): 436.9 J/(mol K)
Rotational constants (GHz): 2.777, 0.689, 0.628

25
CC(=O)N[C@@H]1CC[C@@H](C)C1 C8H15NO
H -0.246 2.062 0.310
C 0.448 0.529 -1.623
C -1.349 -2.746 -0.934
N 0.411 1.400 0.678
C 0.352 2.763 2.690
C 0.877 1.562 1.942
H 1.199 3.354 3.032
H -1.823 -3.070 -0.008
H 1.295 0.847 -2.227
H -0.305 3.389 2.090
H -1.755 -0.660 -0.650
C 0.837 0.284 -0.149
H 0.908 -1.850 0.194
H 0.594 -1.495 -2.385
O 1.671 0.783 2.443
C -0.183 -0.782 -2.094
H -0.228 -1.022 1.249
H 1.915 0.201 -0.028
C 0.165 -1.050 0.235
H -0.186 2.416 3.568
H -0.848 -0.650 -2.947
H -0.301 1.324 -1.675
C -0.889 -1.303 -0.844
H -0.496 -3.402 -1.121
H -2.064 -2.885 -1.745

**CS(=O)(=O)[C@@]1(C(F)F)CCCCN1, C7H13F2NO2S**

Frequencies (harmonic, cm-1): 52, 97, 117, 165, 173, 199, 232, 245, 260, 281, 316, 317, 351, 374, 453, 461, 480, 505, 527, 577, 583, 675, 771, 795, 843, 864, 920, 946, 950, 975, 980, 1029, 1076, 1091, 1108, 1138, 1146, 1173, 1181, 1213, 1231, 1282, 1314, 1321, 1352, 1357, 1372, 1378, 1388, 1400, 1406, 1413, 1458, 1464, 1478, 1490, 1504, 1524, 1527, 3009, 3029, 3038, 3062, 3066, 3095, 3099, 3100, 3116, 3125, 3169, 3197, 3516
Zero-point energy: 132.8 kcal/mol
Entropy at 298.15 K (vibrations below 60 cm^-1 counted as 60): 460.0 J/(mol K)
Rotational constants (GHz): 0.977, 0.688, 0.588

26
CS(=O)(=O)[C@@]1(C(F)F)CCCCN1 C7H13F2NO2S
O -0.089 -1.654 -1.515
H -0.869 1.267 2.189
O -2.115 -0.225 -1.557
H 0.886 -1.344 1.175
C -2.025 -2.221 0.106
H -1.340 -2.724 0.781
H -2.851 -1.765 0.640
H 0.743 2.629 -1.659
H 0.600 0.936 -2.141
C 0.779 1.605 -1.293
H -2.384 -2.909 -0.656
C -1.268 0.444 1.599
C 2.129 1.300 -0.675
H 1.206 0.266 1.795
H -1.168 1.732 -0.662
C -0.373 0.212 0.384
F -1.339 -0.663 2.386
H 2.330 2.026 0.117
H 2.021 -0.829 -0.920
H 2.910 1.403 -1.428
N -0.266 1.489 -0.269
C 2.126 -0.113 -0.108
S -1.153 -0.988 -0.812
F -2.536 0.751 1.234
C 0.982 -0.298 0.884
H 3.064 -0.326 0.404

**O=C(O)C[C@@H]1C(=O)NC(=O)[C@@H]1CCO, C8H11NO5**

Frequencies (harmonic, cm-1): 40, 41, 51, 100, 120, 164, 189, 192, 254, 258, 292, 357, 415, 469, 508, 515, 547, 612, 628, 640, 643, 662, 679, 717, 771, 805, 823, 897, 908, 933, 978, 1025, 1064, 1112, 1120, 1164, 1173, 1204, 1220, 1238, 1252, 1297, 1307, 1326, 1343, 1361, 1379, 1380, 1393, 1407, 1437, 1461, 1474, 1485, 1517, 1789, 1813, 1840, 2978, 3020, 3033, 3068, 3081, 3091, 3105, 3118, 3623, 3704, 3768
Zero-point energy: 124.9 kcal/mol
Entropy at 298.15 K (vibrations below 60 cm^-1 counted as 60): 477.8 J/(mol K)
Rotational constants (GHz): 0.934, 0.582, 0.447

25
O=C(O)C[C@@H]1C(=O)NC(=O)[C@@H]1CCO C8H11NO5
H 1.186 0.273 2.095
H 0.511 2.514 1.623
H -0.926 1.518 1.676
H -1.508 -0.189 -0.560
C -1.171 -0.899 0.195
C -0.391 2.222 -0.251
C -1.687 -2.286 -0.183
O 2.923 1.708 0.513
C 1.206 -0.972 -0.839
H 0.630 -1.650 1.035
H -1.433 3.529 -1.079
O 0.027 1.792 -1.295
O -1.259 3.243 -0.173
H -1.639 -0.624 1.144
C 0.340 -0.805 0.402
N 2.293 -0.137 -0.707
H 2.999 -0.063 -1.422
H -1.175 -3.043 0.425
H -2.747 -2.339 0.060
C 0.887 0.480 1.067
C 2.162 0.801 0.297
C -0.015 1.707 1.110
H -0.668 -2.461 -1.815
O -1.591 -2.583 -1.554
O 1.048 -1.736 -1.763

**O=C(O)C[C@@H]1C(=O)NC(=O)[C@H]1CCO, C8H11NO5**

Frequencies (harmonic, cm-1): 35, 43, 57, 94, 122, 150, 175, 197, 227, 262, 308, 334, 417, 473, 497, 513, 563, 610, 624, 638, 647, 662, 666, 707, 756, 816, 831, 877, 923, 935, 988, 1050, 1070, 1108, 1125, 1142, 1172, 1199, 1211, 1238, 1257, 1279, 1309, 1326, 1346, 1368, 1378, 1387, 1390, 1407, 1434, 1459, 1469, 1482, 1515, 1787, 1812, 1842, 2985, 3020, 3043, 3055, 3066, 3077, 3092, 3111, 3622, 3709, 3767
Zero-point energy: 124.7 kcal/mol
Entropy at 298.15 K (vibrations below 60 cm^-1 counted as 60): 481.0 J/(mol K)
Rotational constants (GHz): 1.068, 0.471, 0.394

25
O=C(O)C[C@@H]1C(=O)NC(=O)[C@H]1CCO C8H11NO5
O 0.012 -2.020 1.760
H 1.258 3.609 -0.378
H -1.135 -2.157 3.727
O -1.669 -1.573 3.173
C -0.796 -1.776 -0.960
H 1.910 2.311 0.618
C -1.034 -1.472 1.994
C -1.059 -0.437 -0.291
H -1.980 0.362 1.500
H 2.714 1.449 -1.418
H 0.900 -2.484 -1.990
C 0.242 1.744 -0.619
C 1.195 -0.598 -1.124
O 2.340 -0.388 -1.456
H -0.557 2.188 -0.017
H -2.763 -1.069 0.863
N 0.484 -1.721 -1.481
O -1.555 -2.703 -1.062
C 1.513 2.550 -0.377
H -1.713 0.111 -0.975
O 2.495 2.389 -1.371
C -1.792 -0.603 1.027
H 0.733 0.170 0.763
C 0.307 0.265 -0.239
H -0.050 1.851 -1.667

**O=C(CCC(=O)c1cccs1)c1ccncc1, C13H11NO2S**

Frequencies (harmonic, cm-1): 15, 22, 29, 53, 95, 123, 149, 159, 169, 254, 285, 323, 382, 391, 422, 446, 458, 485, 556, 574, 591, 657, 666, 674, 730, 732, 753, 763, 768, 828, 853, 874, 895, 925, 928, 958, 982, 991, 1008, 1010, 1014, 1070, 1086, 1089, 1101, 1107, 1198, 1226, 1240, 1258, 1262, 1265, 1286, 1353, 1384, 1391, 1410, 1440, 1449, 1457, 1460, 1528, 1563, 1608, 1642, 1727, 1752, 3045, 3056, 3102, 3114, 3176, 3181, 3209, 3217, 3218, 3231, 3250
Zero-point energy: 133.1 kcal/mol
Entropy at 298.15 K (vibrations below 60 cm^-1 counted as 60): 517.4 J/(mol K)
Rotational constants (GHz): 1.424, 0.164, 0.161

28
O=C(CCC(=O)c1cccs1)c1ccncc1 C13H11NO2S
H 0.755 1.384 2.087
C -2.978 -1.713 0.573
H 1.589 0.073 1.263
O 0.473 -1.401 -0.477
H -1.424 0.559 1.068
C -2.994 -3.500 -1.470
C 0.718 0.725 1.217
C 3.867 3.635 -1.273
H 3.379 1.627 1.338
H -0.927 -2.970 -1.787
C -1.820 -2.811 -1.202
C -0.542 -1.144 0.134
C 3.262 2.212 0.439
C -0.560 -0.088 1.218
C 4.285 3.005 -0.131
H -5.022 -2.343 0.782
H -0.695 -0.592 2.179
N -4.125 -3.339 -0.773
C 2.093 2.261 -0.284
S 2.246 3.277 -1.661
C -1.807 -1.891 -0.157
H 4.439 4.293 -1.906
H 5.279 3.103 0.278
C 0.814 1.588 -0.026
O -0.137 1.739 -0.770
H -3.035 -4.215 -2.280
C -4.100 -2.460 0.228
H -3.035 -1.013 1.394

**CC[C@@](O)(c1ccccc1)c1ccccc1C(=O)OC, C17H18O3**

Frequencies (harmonic, cm-1): 34, 43, 64, 80, 87, 114, 137, 161, 169, 177, 208, 224, 249, 265, 281, 297, 336, 345, 372, 405, 411, 414, 437, 501, 550, 571, 600, 625, 644, 664, 681, 716, 720, 740, 769, 783, 807, 815, 846, 866, 892, 917, 933, 970, 975, 994, 1002, 1006, 1007, 1009, 1017, 1050, 1070, 1087, 1100, 1114, 1122, 1156, 1170, 1173, 1186, 1186, 1199, 1215, 1228, 1240, 1306, 1313, 1317, 1330, 1337, 1353, 1367, 1413, 1443, 1476, 1480, 1481, 1488, 1496, 1505, 1505, 1517, 1525, 1528, 1621, 1629, 1646, 1649, 1752, 3039, 3047, 3065, 3090, 3119, 3137, 3150, 3169, 3179, 3182, 3187, 3190, 3198, 3202, 3210, 3211, 3226, 3663
Zero-point energy: 197.2 kcal/mol
Entropy at 298.15 K (vibrations below 60 cm^-1 counted as 60): 567.4 J/(mol K)
Rotational constants (GHz): 0.444, 0.361, 0.262

38
CC[C@@](O)(c1ccccc1)c1ccccc1C(=O)OC C17H18O3
C -1.445 0.003 0.971
H 2.843 2.432 1.080
H 3.579 -1.339 2.959
C 2.083 -1.318 1.428
C 1.382 -0.586 0.470
H -2.966 1.034 2.074
C 0.041 3.712 -1.093
H 0.726 3.955 -1.901
C -2.642 0.700 1.099
C 2.646 1.375 1.182
H 0.936 -3.247 -0.088
H -3.576 0.743 -2.154
H 0.944 -0.434 -2.036
H -0.220 4.598 -0.526
C 1.054 1.662 -0.663
O 0.743 -1.334 -1.738
H -0.848 3.238 -1.501
C 3.055 -0.733 2.234
H -2.047 -2.877 -0.654
H -1.169 -4.400 -0.530
C -1.785 -0.161 -1.400
C -1.079 -3.351 -0.809
C 0.292 -1.238 -0.397
H -1.447 -0.495 -2.370
C -3.413 0.973 -0.026
C 0.007 -2.685 0.024
C -2.981 0.538 -1.274
H -4.342 1.518 0.070
H 4.089 1.082 2.742
H -0.273 -2.701 1.079
C 3.341 0.618 2.116
C 1.690 0.784 0.358
O 0.925 1.387 -1.838
H -0.836 -3.297 -1.868
O 0.671 2.831 -0.152
C -1.003 -0.431 -0.280
H -0.845 -0.193 1.850
H 1.869 -2.366 1.561